Conformers (computed, isolated molecules, atoms numbered as in the SMILES, hydrogens last, ±0.1 kcal/mol)

CC(C)C/C=C/c1cccc(CN)c1:

conformer: shape | energy above the lowest (kcal/mol)
1: C1-C2-C4-C5 173°; C2-C4-C5-C6 119°; C5-C6-C7-C8 -12°; C10-C11-C12-N13 89°; C11-C12-N13-H31 58° | 0.00
2: C1-C2-C4-C5 172°; C2-C4-C5-C6 118°; C5-C6-C7-C8 164°; C10-C11-C12-N13 83°; C11-C12-N13-H31 56° | 0.00
3: C1-C2-C4-C5 -172°; C2-C4-C5-C6 -119°; C5-C6-C7-C8 12°; C10-C11-C12-N13 91°; C11-C12-N13-H31 59° | 0.02
4: C1-C2-C4-C5 63°; C2-C4-C5-C6 -118°; C5-C6-C7-C8 168°; C10-C11-C12-N13 80°; C11-C12-N13-H31 -59° | 0.02
5: C1-C2-C4-C5 174°; C2-C4-C5-C6 120°; C5-C6-C7-C8 9°; C10-C11-C12-N13 -145°; C11-C12-N13-H31 66° | 0.08

CC(C)C/C=C/c1cccc(N)c1:

1: C1-C2-C4-C5 -64°; C2-C4-C5-C6 118°; C5-C6-C7-C8 -171°; C10-C11-N12-H28 -156° | 0.00
2: C1-C2-C4-C5 173°; C2-C4-C5-C6 118°; C5-C6-C7-C8 -9°; C10-C11-N12-H28 -156° | 0.00
3: C1-C2-C4-C5 174°; C2-C4-C5-C6 119°; C5-C6-C7-C8 8°; C10-C11-N12-H28 -27° | 0.01
4: C1-C2-C4-C5 61°; C2-C4-C5-C6 113°; C5-C6-C7-C8 8°; C10-C11-N12-H28 -156° | 0.66
5: C1-C2-C4-C5 -65°; C2-C4-C5-C6 114°; C5-C6-C7-C8 -10°; C10-C11-N12-H28 -27° | 0.67

CC(C)C/C=C\c1cccc(O)c1:

1: C1-C2-C4-C5 -64°; C2-C4-C5-C6 134°; C5-C6-C7-C8 39°; C10-C11-O12-H28 0° | 0.00
2: C1-C2-C4-C5 -62°; C2-C4-C5-C6 -107°; C5-C6-C7-C8 -142°; C10-C11-O12-H28 -1° | 0.09
3: C1-C2-C4-C5 -63°; C2-C4-C5-C6 -107°; C5-C6-C7-C8 -140°; C10-C11-O12-H28 -180° | 0.15
4: C1-C2-C4-C5 -175°; C2-C4-C5-C6 106°; C5-C6-C7-C8 -40°; C10-C11-O12-H28 0° | 0.22
5: C1-C2-C4-C5 -64°; C2-C4-C5-C6 119°; C5-C6-C7-C8 86°; C10-C11-O12-H28 -180° | 0.98

CC(C)C/C=C/c1cccc(S(C)(=O)=O)c1:

1: C1-C2-C4-C5 172°; C2-C4-C5-C6 117°; C5-C6-C7-C8 165°; C10-C11-S12-C13 89° | 0.00
2: C1-C2-C4-C5 175°; C2-C4-C5-C6 122°; C5-C6-C7-C8 -163°; C10-C11-S12-C13 -84° | 0.08
3: C1-C2-C4-C5 -173°; C2-C4-C5-C6 -119°; C5-C6-C7-C8 -12°; C10-C11-S12-C13 87° | 0.21
4: C1-C2-C4-C5 66°; C2-C4-C5-C6 -119°; C5-C6-C7-C8 15°; C10-C11-S12-C13 89° | 0.24

CC(C)C/C=C\c1cccc(S(C)(=O)=O)c1:

1: C1-C2-C4-C5 -172°; C2-C4-C5-C6 -122°; C5-C6-C7-C8 136°; C10-C11-S12-C13 88° | 0.00
2: C1-C2-C4-C5 -174°; C2-C4-C5-C6 -138°; C5-C6-C7-C8 144°; C10-C11-S12-C13 -93° | 0.10
3: C1-C2-C4-C5 174°; C2-C4-C5-C6 132°; C5-C6-C7-C8 42°; C10-C11-S12-C13 88° | 0.31

CC(C)c1cccc(/C=C\CC(C)(C)C)c1:

1: C1-C2-C4-C5 119°; C7-C8-C9-C10 139°; C9-C10-C11-C12 -131°; C10-C11-C12-C13 -64° | 0.00
2: C1-C2-C4-C5 123°; C7-C8-C9-C10 -129°; C9-C10-C11-C12 107°; C10-C11-C12-C13 -64° | 0.06
3: C1-C2-C4-C5 121°; C7-C8-C9-C10 52°; C9-C10-C11-C12 112°; C10-C11-C12-C13 -62° | 0.27
4: C1-C2-C4-C5 62°; C7-C8-C9-C10 54°; C9-C10-C11-C12 107°; C10-C11-C12-C13 178° | 0.29
5: C1-C2-C4-C5 -59°; C7-C8-C9-C10 51°; C9-C10-C11-C12 115°; C10-C11-C12-C13 62° | 0.34